Fish of single atoms of S, S15, computed

Start (Å):
S (6.05, -0.04, -0.08); S (4.07, 0.85, 0.01); S (2.19, 1.83, 0.05); S (0.30, 2.77, -0.01); S (-1.29, 1.82, 0.04); S (-2.85, 0.50, -0.15); S (-4.39, -0.96, 0.00); S (-5.86, -2.01, -0.02); S (-5.87, -0.02, 0.10); S (-5.97, 2.10, -0.03); S (-4.44, 0.95, -0.01); S (-1.23, -1.79, -0.03); S (0.28, -2.95, 0.02); S (2.18, -1.84, -0.06); S (4.12, -0.89, -0.01)

Relaxed: S6 and 3 S3
Energy released: 564 kcal/mol, ±2%

Relaxed positions (Å):
S (0.37, 0.12, 3.38); S (1.37, 0.20, 1.56); S (2.15, 0.22, -3.02); S (2.25, 1.85, -1.78); S (0.27, 2.27, -1.80); S (-3.22, 2.15, -0.01); S (-3.38, -1.45, 0.06); S (-1.96, -2.84, -0.51); S (-2.87, -3.00, 1.35); S (-3.49, 0.66, 2.87); S (-2.43, 1.74, 1.69); S (-1.99, 0.17, -2.78); S (-0.69, 0.31, -1.37); S (1.08, -0.91, -1.69); S (-0.18, -1.16, 1.85)

Heated to 2200 K, 1.5 ps at each temperature: S5, 2 S3 and 2 S2

Heart of single atoms of H and N, H10N10

Start (Å):
H -0.04 1.06 -0.02
H 0.39 1.96 0.09
N 1.28 2.44 -0.08
H 2.33 2.46 0.05
H 3.16 1.79 -0.07
N 3.45 0.78 -0.03
N 3.05 -0.22 0.03
N 2.49 -1.08 -0.05
N 1.63 -1.67 0.07
N 0.98 -2.32 0.01
N 0.21 -3.13 0.03
N -0.90 -2.30 0.01
N -1.71 -1.57 -0.06
H -2.34 -1.00 -0.04
H -2.99 -0.17 -0.07
H -3.36 0.92 0.06
H -3.18 1.70 0.06
N -2.30 2.50 -0.04
H -1.39 2.44 -0.02
H -0.52 2.04 -0.07

Relaxed: 2 HN3, 2 H2N, 2 H2 and N2 (nitrogen)
Energy released: 4044 kJ/mol, ±2%

Heated to 2200 K, 1.5 ps at each temperature: H4N2, 2 HN3, 2 H2 (hydrogen) and N2 (nitrogen)

House of single atoms of C, C16

Start (Å):
C -2.87 -0.01 0.03
C -1.54 0.05 0.02
C -0.17 -0.04 0.07
C 1.12 -0.01 0.01
C 2.40 0.05 0.07
C 2.82 1.00 -0.10
C 2.89 2.22 0.12
C 2.80 3.59 0.12
C 1.94 4.50 -0.06
C 1.17 5.57 0.05
C 0.12 6.40 -0.07
C -0.90 5.87 0.05
C -1.70 4.93 -0.11
C -2.64 3.92 0.07
C -2.78 2.60 0.02
C -2.84 1.28 -0.03

Relaxed: C16
Energy released: 943 kJ/mol, ±2%

House of single atoms of O and P, P6O10

Start (Å):
O -3.55 -0.07 0.05
P -2.02 0.02 -0.06
O -0.18 0.06 0.16
O 1.41 -0.06 -0.05
P 3.18 0.02 0.00
P 3.54 1.21 0.17
P 3.45 2.91 0.06
O 3.60 4.61 -0.03
O 2.45 5.82 0.08
P 1.34 6.95 0.00
O 0.26 8.17 -0.03
O -1.04 7.33 -0.14
P -2.28 6.19 0.09
O -3.44 5.03 -0.06
O -3.58 3.29 0.02
O -3.56 1.74 -0.08

Relaxed: P6O10
Energy released: 5643 kJ/mol, ±2%

Relaxed positions (Å):
O (-3.26, 0.82, 0.21); P (-2.28, 1.71, 0.80); O (-1.19, 1.51, 1.75); O (1.55, 2.16, -1.33); P (2.28, 1.35, -0.06); P (3.66, 2.83, 0.32); P (2.71, 3.30, -1.62); O (1.79, 4.70, -1.41); O (0.47, 4.07, 0.71); P (0.84, 5.29, -0.34); O (1.15, 6.58, 0.20); O (-0.69, 5.05, -0.92); P (-0.98, 3.88, 0.10); O (-1.38, 2.58, -0.53); O (-2.05, 4.21, 1.20); O (-3.08, 3.15, 1.12)

Heated to 2200 K, 1.5 ps at each temperature: P2O5, P3O2 and PO3

Star of single atoms of C, H, N and O, C7H5N5O4

Start (Å):
H 0.03 4.27 -0.06
O -0.36 3.09 0.12
N -0.87 1.88 -0.09
C -1.01 0.81 0.09
H -1.46 -0.36 -0.04
N -1.91 -1.50 0.03
N -2.20 -2.67 -0.00
C -1.05 -2.46 -0.13
H -0.16 -1.83 -0.05
C 0.78 -1.03 0.06
O 1.85 -0.23 -0.02
O 2.69 0.48 -0.04
H 3.89 1.13 -0.05
H 1.84 1.29 -0.03
N 0.61 1.38 0.00
N -1.87 1.40 -0.05
C -3.08 1.28 -0.07
C -2.93 0.43 0.03
C 1.12 -2.52 0.05
C 2.12 -3.14 -0.12
O 1.85 -1.58 -0.04

Relaxed: C3H2N2O, H2NO2, CHN2, CO (carbon monoxide) and C2
Energy released: 1850 kcal/mol, ±2%

Table of single atoms of O and Si, Si11O11

Start (Å):
O -3.46 -2.31 -0.03
Si -1.81 -2.39 -0.02
O -0.14 -2.23 -0.01
Si 1.44 -2.27 -0.12
O 3.03 -2.10 0.03
Si 3.34 -1.04 -0.14
O 3.38 0.72 -0.07
Si 3.35 2.32 -0.04
O 1.80 2.25 0.03
Si 0.10 2.34 0.03
O -1.27 2.22 0.02
Si -3.03 2.26 -0.02
O -3.31 0.87 -0.05
Si -3.35 -0.46 0.03
O -3.31 -2.24 -1.71
Si -3.41 -2.22 -3.35
O -3.39 2.31 -1.71
Si -3.41 2.24 -3.28
O 3.41 -2.25 -1.56
Si 3.37 -2.22 -3.50
O 3.34 2.22 -1.65
Si 3.28 2.29 -3.35

Relaxed: Si11O11
Energy released: 4840 kJ/mol, ±2%

Relaxed positions (Å):
O -1.91 -2.40 -0.36
Si -0.64 -2.94 0.56
O 0.44 -1.71 0.51
Si 1.14 -0.34 -0.03
O 2.73 -0.34 0.37
Si 3.78 -0.10 -0.88
O 3.75 1.50 -1.23
Si 3.10 3.02 -1.29
O 0.42 0.94 0.66
Si -0.94 1.86 0.58
O -2.08 0.94 1.37
Si -3.60 0.34 1.46
O -3.72 -0.52 0.04
Si -2.68 -1.13 -1.05
O -1.87 -0.54 -3.81
Si -3.23 -1.42 -3.42
O -1.51 0.03 -1.32
Si -0.73 0.06 -2.77
O 3.14 -0.95 -2.15
Si 1.55 -0.46 -2.39
O 1.74 2.87 -2.23
Si 1.08 1.62 -3.09